Reaction energies, calculated (gas phase, 298.15 K, ±3 kJ/mol):

reaction	type	reaction enthalpy (kJ/mol)	ΔG (kJ/mol)	log10 K
CCNC(=O)C(CC=O)NC(C)=O + O → CCNC(=O)C(CC(O)O)NC(C)=O	hydration of the carbonyl group	-30	20	-3.4
CCNC(=O)C(CC=O)NC(C)=O + ClCl → CCNC(=O)C(NC(C)=O)C(Cl)C=O + Cl	chlorination of a saturated carbon	-115	-109	19.1
CCNC(=O)C(CC=O)NC(C)=O + NO → CCNC(=O)C(CC=NO)NC(C)=O + O	oxime formation	-53	-46	8.0
CCNC(=O)C(CC=O)NC(C)=O + OO → CCNC(=O)C(CC(=O)O)NC(C)=O + O	oxidation of the C(=O)-H group with hydrogen peroxide	-370	-364	63.8
CCNC(=O)C(CCN)N(C)C + C → CCNC(=O)C(CC)N(C)C + CN	exchange of groups with methane	19	14	-2.4
CCNC(=O)C(CCN)N(C)C + O → CCN + CN(C)C(CCN)C(=O)O	hydrolysis of the C(=O)-N bond	35	33	-5.9
CCNC(=O)C(CCN)N(C)C + ClCl → CCNC(=O)C(Cl)(CCN)N(C)C + Cl	chlorination of a saturated carbon	-136	-131	22.9
CCNC(=O)C(CCN)N(C)C + C → CCN + CCNC(=O)C(C)N(C)C	exchange of groups with methane	10	1	-0.2
CCNC(=O)C(CO)C[N+](=O)[O-] + ClCl → CCNC(=O)C(C[N+](=O)[O-])C(O)Cl + Cl	chlorination of a saturated carbon	-138	-132	23.2
CCNC(=O)C(CO)C[N+](=O)[O-] → CCNC(=O)C(C=O)C[N+](=O)[O-] + [H][H]	loss of hydrogen from the alcohol	89	50	-8.8
CCNC(=O)C(CO)C[N+](=O)[O-] + O → CCN + O=C(O)C(CO)C[N+](=O)[O-]	hydrolysis of the C(=O)-N bond	43	36	-6.3
CCNC(=O)C(CO)C[N+](=O)[O-] + 3 [H][H] → CCNC(=O)C(CN)CO + 2 O	reduction of the nitro group with hydrogen	-439	-423	74.1
CCNC(=O)C(O)CF + C → CCNC(C)=O + OCCF	exchange of groups with methane	31	17	-2.9
CCNC(=O)C(O)CF + ClCl → O=C(NCCCl)C(O)CF + Cl	chlorination of a saturated carbon	-119	-115	20.2
CCNC(=O)C(O)CF + C → CCNC(=O)C(C)O + CF	exchange of groups with methane	27	20	-3.5
CCNC(=O)C(O)CF → CCNC(=O)C(=O)CF + [H][H]	loss of hydrogen from the alcohol	90	51	-8.9